Calculated bond dissociation enthalpy by substituent (gas phase, 298.15 K, from a machine-learned potential, ±0.02 eV)

substituent	molecule	product	bond dissociation enthalpy (eV)
methoxy	COCCCCCN	[CH2]CCCOC + [CH2]N	3.535
benzyl	NCCCCCCc1ccccc1	[CH2]N + [CH2]CCCCc1ccccc1	3.535
tert-butyl	CC(C)(C)CCCCCN	[CH2]CCCC(C)(C)C + [CH2]N	3.535
bromo	NCCCCCBr	[CH2]N + [CH2]CCCBr	3.537
mercapto	NCCCCCS	[CH2]N + [CH2]CCCS	3.539
chloro	NCCCCCCl	[CH2]N + [CH2]CCCCl	3.539
vinyl	C=CCCCCCN	[CH2]CCCC=C + [CH2]N	3.541
trifluoromethyl	NCCCCCC(F)(F)F	[CH2]N + [CH2]CCCC(F)(F)F	3.542
cyano	N#CCCCCCN	[CH2]CCCC#N + [CH2]N	3.543
fluoro	NCCCCCF	[CH2]N + [CH2]CCCF	3.544
ethynyl	C#CCCCCCN	C#CCCC[CH2] + [CH2]N	3.545
isopropyl	CC(C)CCCCCN	[CH2]CCCC(C)C + [CH2]N	3.545
cyclopropyl	NCCCCCC1CC1	[CH2]N + [CH2]CCCC1CC1	3.546
formyl	NCCCCCC=O	[CH2]N + [CH2]CCCC=O	3.548
aminomethyl	NCCCCCCN	[CH2]N + [CH2]CCCCN	3.548
amino	NCCCCCN	[CH2]N + [CH2]CCCN	3.549
methoxycarbonyl	COC(=O)CCCCCN	[CH2]CCCC(=O)OC + [CH2]N	3.549
nitro	NCCCCC[N+](=O)[O-]	[CH2]N + [CH2]CCC[N+](=O)[O-]	3.555
methylsulfonyl	CS(=O)(=O)CCCCCN	[CH2]CCCS(C)(=O)=O + [CH2]N	3.568
acetyl	CC(=O)CCCCCN	[CH2]CCCC(C)=O + [CH2]N	3.578

substituent	molecule	product	bond dissociation enthalpy (eV)
isopropyl	CC(C)COc1cccc(C(C)C)c1	CC(C)COc1c[c]cc(C(C)C)c1 + [H]	4.864
methyl	CCOc1cccc(C(C)C)c1	CCOc1c[c]cc(C(C)C)c1 + [H]	4.864
cyclopropyl	CC(C)c1cccc(OCC2CC2)c1	CC(C)c1c[c]cc(OCC2CC2)c1 + [H]	4.864
aminomethyl	CC(C)c1cccc(OCCN)c1	CC(C)c1c[c]cc(OCCN)c1 + [H]	4.865
amino	CC(C)c1cccc(OCN)c1	CC(C)c1c[c]cc(OCN)c1 + [H]	4.865
H	COc1cccc(C(C)C)c1	COc1c[c]cc(C(C)C)c1 + [H]	4.865
benzyl	CC(C)c1cccc(OCCc2ccccc2)c1	CC(C)c1c[c]cc(OCCc2ccccc2)c1 + [H]	4.868
hydroxymethyl	CC(C)c1cccc(OCCO)c1	CC(C)c1c[c]cc(OCCO)c1 + [H]	4.871
acetamido	CC(=O)NCOc1cccc(C(C)C)c1	CC(=O)NCOc1c[c]cc(C(C)C)c1 + [H]	4.874
methoxy	COCOc1cccc(C(C)C)c1	COCOc1c[c]cc(C(C)C)c1 + [H]	4.876
methylthio	CSCOc1cccc(C(C)C)c1	CSCOc1c[c]cc(C(C)C)c1 + [H]	4.877
mercapto	CC(C)c1cccc(OCS)c1	CC(C)c1c[c]cc(OCS)c1 + [H]	4.880
acetoxy	CC(=O)OCOc1cccc(C(C)C)c1	CC(=O)OCOc1c[c]cc(C(C)C)c1 + [H]	4.880
acetyl	CC(=O)COc1cccc(C(C)C)c1	CC(=O)COc1c[c]cc(C(C)C)c1 + [H]	4.880
formyl	CC(C)c1cccc(OCC=O)c1	CC(C)c1c[c]cc(OCC=O)c1 + [H]	4.881
carbamoyl	CC(C)c1cccc(OCC(N)=O)c1	CC(C)c1c[c]cc(OCC(N)=O)c1 + [H]	4.882
methylsulfonyl	CC(C)c1cccc(OCS(C)(=O)=O)c1	CC(C)c1c[c]cc(OCS(C)(=O)=O)c1 + [H]	4.886
carboxy	CC(C)c1cccc(OCC(=O)O)c1	CC(C)c1c[c]cc(OCC(=O)O)c1 + [H]	4.888
bromo	CC(C)c1cccc(OCBr)c1	CC(C)c1c[c]cc(OCBr)c1 + [H]	4.888
nitro	CC(C)c1cccc(OC[N+](=O)[O-])c1	CC(C)c1c[c]cc(OC[N+](=O)[O-])c1 + [H]	4.894